Fish of single atoms of H, O and S, H8S3O4, computed

Start (Å):
O (3.93, -0.03, 0.02); H (2.68, 0.52, -0.07); H (1.37, 1.27, -0.03); H (0.25, 1.91, 0.07); O (-0.83, 1.22, 0.04); H (-1.88, 0.20, 0.01); O (-3.01, -0.61, 0.08); S (-3.91, -1.36, 0.15); H (-4.08, 0.01, 0.03); H (-4.10, 1.41, 0.03); O (-3.08, 0.62, 0.03); S (-0.84, -1.20, 0.00); H (0.21, -1.89, -0.07); H (1.45, -1.17, -0.02); S (2.81, -0.65, 0.09)

Relaxed: H2SO2, HSO, H2O, H2S (hydrogen sulfide) and H
Energy released: 3295 kJ/mol, ±2%

Heated to 2200 K, 1.5 ps at each temperature: H2SO, H2O, HSO, H2S and HO

Ladder of single atoms of C, Cl and Mg, C6Cl6Mg5

Start (Å):
C (0.03, -0.06, -0.05); Cl (0.07, 2.03, -0.05); Mg (-0.05, 4.23, -0.02); C (-0.05, 6.42, 0.01); Cl (0.06, 8.42, 0.03); Mg (-0.06, 10.53, 0.06); C (0.01, 12.62, 0.02); Cl (4.51, -0.08, 0.03); Mg (4.46, 2.01, -0.07); C (4.43, 4.29, -0.05); Cl (4.29, 6.36, -0.03); Mg (4.57, 8.44, 0.01); C (4.50, 10.51, -0.04); Cl (4.40, 12.68, -0.02); Mg (2.23, 2.44, 0.06); C (2.34, 6.66, -0.00); Cl (2.19, 10.77, 0.06)

Relaxed: C6Cl6Mg5
Energy released: 785 kcal/mol, ±2%

Spiral of single atoms of Ca, Ca29

Start (Å):
Ca -0.65 1.41 -0.02
Ca -2.44 -0.03 0.06
Ca -1.94 -2.32 0.07
Ca 0.17 -3.65 -0.09
Ca 2.69 -3.20 0.04
Ca 4.44 -1.39 -0.01
Ca 4.80 0.92 -0.09
Ca 4.05 3.44 -0.01
Ca 2.36 5.05 0.09
Ca 0.09 5.89 -0.11
Ca -2.51 5.77 0.00
Ca -4.53 4.73 -0.12
Ca -6.20 2.73 -0.10
Ca -7.01 0.49 -0.11
Ca -6.99 -1.97 0.01
Ca -6.44 -4.32 -0.00
Ca -4.86 -6.19 0.05
Ca -2.83 -7.55 -0.09
Ca -0.36 -8.31 0.10
Ca 2.02 -8.30 0.08
Ca 4.47 -7.54 -0.06
Ca 6.49 -6.12 0.07
Ca 8.00 -4.37 -0.02
Ca 9.12 -2.15 -0.01
Ca 9.57 0.32 -0.02
Ca 9.47 2.76 0.02
Ca 8.44 5.14 -0.03
Ca 6.99 7.26 0.03
Ca 5.31 8.96 0.01

Relaxed: Ca29
Energy released: 7212 kJ/mol, ±2%

Heated to 2200 K, 1.5 ps at each temperature: Ca28 and Ca

Spring of single atoms of H and N, H12N12

Start (Å):
H (1.08, 0.69, 0.21); N (0.39, 1.25, 0.39); H (-0.48, 1.24, 0.55); N (-1.05, 0.73, 0.68); H (-1.33, -0.12, 0.94); N (-1.02, -0.82, 1.04); H (-0.23, -1.36, 1.29); N (0.62, -1.24, 1.40); H (1.16, -0.56, 1.54); N (1.25, 0.29, 1.82); H (0.86, 0.96, 1.92); N (0.08, 1.40, 2.26); H (-0.82, 1.03, 2.29); N (-1.38, 0.50, 2.59); H (-1.24, -0.34, 2.72); N (-0.80, -1.01, 2.79); H (-0.06, -1.36, 3.04); N (0.76, -1.06, 3.25); H (1.33, -0.46, 3.46); N (1.39, 0.23, 3.61); H (0.73, 1.16, 3.83); N (-0.05, 1.33, 4.00); H (-0.85, 0.92, 4.18); N (-1.38, 0.31, 4.34)

Relaxed: H4N2, 2 H3N2, H2N2 and 2 N2
Energy released: 2681 kcal/mol, ±2%

Relaxed positions (Å):
H 0.04 -0.56 1.11
N 0.01 0.45 1.30
H -1.17 1.85 1.20
N -1.14 0.83 1.00
H -1.74 -2.00 -0.19
N -1.21 -2.48 0.54
H 0.63 -2.92 1.09
N 1.30 -2.82 1.85
H 2.22 -2.46 1.64
N 3.15 0.00 2.99
H 0.72 3.76 1.52
N 0.17 3.32 2.23
H 0.60 2.42 2.43
N -2.45 0.56 3.92
H -2.41 -1.36 1.74
N -1.82 -2.18 1.70
H -1.26 -2.39 2.52
N 0.73 -2.60 3.04
H 1.46 -2.29 3.68
N 2.71 0.98 3.22
H 0.95 3.90 4.01
N 0.20 4.18 3.38
H -0.67 4.04 3.88
N -2.08 1.50 4.36

Stick-man of single atoms of N, N20

Start (Å):
N 1.43 0.03 0.05
N 0.75 1.27 -0.08
N -0.72 1.44 0.02
N -1.47 -0.09 -0.01
N -0.76 -1.35 -0.06
N 0.80 -1.22 -0.01
N 0.04 -3.00 0.01
N 0.09 -4.59 0.00
N -0.04 -5.99 0.04
N -3.61 -0.26 0.03
N -2.35 -1.13 -0.01
N 1.09 -2.41 -0.02
N 2.30 -1.71 -0.09
N 3.44 -0.94 -0.01
N -2.51 -10.04 0.05
N -1.73 -8.92 0.09
N -1.00 -7.75 -0.09
N 1.09 -7.76 -0.01
N 1.74 -8.95 -0.03
N 2.48 -9.99 -0.04

Relaxed: 2 N6 and 4 N2 (nitrogen)
Energy released: 1013 kcal/mol, ±2%

Relaxed positions (Å):
N 2.22 -0.09 0.07
N 1.93 0.97 0.08
N -1.45 2.38 -0.13
N -1.62 1.29 -0.11
N -2.95 -1.72 -0.09
N -1.83 -1.88 -0.02
N -0.18 -3.29 0.12
N 1.06 -3.32 0.18
N 2.18 -3.49 0.24
N -10.99 0.12 0.19
N -10.07 -0.47 0.10
N -0.59 -1.90 0.05
N 6.90 -0.83 -0.70
N 7.88 -0.91 -0.20
N -1.29 -9.97 0.15
N -0.19 -9.99 -0.11
N 0.98 -10.00 -0.56
N 1.88 -10.07 0.57
N 3.04 -10.09 0.13
N 4.14 -10.11 -0.14

Heated to 2200 K, 1.5 ps at each temperature: 10 N2 (nitrogen)

Table of single atoms of C and F, C7F14

Start (Å):
C (-3.09, -1.88, -0.07); C (-1.64, -1.97, 0.04); C (-0.22, -2.02, 0.05); F (2.68, -1.95, -0.04); F (3.00, -0.89, 0.11); C (3.06, 0.52, 0.07); F (3.01, 2.01, 0.04); F (1.62, 2.04, -0.11); F (0.13, 2.03, 0.00); C (-1.27, 2.05, -0.09); F (-2.63, 1.91, -0.10); C (-3.06, 0.89, -0.06); F (-2.97, -0.42, 0.02); F (-3.08, -1.90, -1.50); F (-3.00, -2.13, -3.12); F (-2.99, 2.12, -1.48); F (-3.03, 2.03, -3.07); F (3.11, -2.00, -1.55); F (3.04, -1.96, -2.95); C (2.99, 2.02, -1.62); F (2.89, 1.94, -2.88)

Relaxed: C2F4, C3F, 2 CF2 (difluorocarbene), 2 F2 and F
Energy released: 5705 kJ/mol, ±2%

Relaxed positions (Å):
C (-3.12, -2.96, -1.49); C (-2.15, -2.21, -1.91); C (-1.02, -1.62, -2.12); F (3.79, -1.94, 1.52); F (4.60, 0.53, 1.16); C (3.92, 1.55, 0.64); F (4.33, 2.68, 1.21); F (2.63, 1.37, 0.90); F (0.41, 1.18, -1.09); C (-0.79, 0.79, -0.83); F (-4.22, 1.81, 0.10); C (-4.80, 0.77, -0.38); F (-3.99, -0.21, -0.14); F (-4.39, -2.99, -1.70); F (-4.55, -0.60, -3.55); F (-1.55, 1.54, -1.58); F (-3.61, 0.44, -3.39); F (3.08, -0.96, -1.07); F (2.43, -0.62, -2.27); C (4.29, 1.69, -0.87); F (3.23, 2.17, -1.43)

Heated to 2200 K, 1.5 ps at each temperature: C3F6, C3F, CF2, 2 F2 and F